Deprotonation enthalpies, calculated (gas phase, 298.15 K, ±0.5 kcal/mol)

C#CCNS(=O)(=O)CC

ion formed: atom, deprotonation enthalpy (kcal/mol)
- C#CC[N-]S(=O)(=O)CC: N, 342.7
- [C-]#CCNS(=O)(=O)CC: C, 361.9
- C#CCNS(=O)(=O)[CH-]C: C, 366.9

C#CCNS(=O)(=O)CF

- C#CC[N-]S(=O)(=O)CF: N, 337.9
- [C-]#CCNS(=O)(=O)CF: C, 361.0
- C#CCNS(=O)(=O)[CH-]F: C, 363.9

C#CCNS(=O)(=O)CS

- C#CCNS(=O)(=O)C[S-]: S, 331.0
- C#CC[N-]S(=O)(=O)CS: N, 338.5
- C#CCNS(=O)(=O)[CH-]S: C, 353.4
- [C-]#CCNS(=O)(=O)CS: C, 361.0